# Calculated heats of reaction (gas phase, 298.15 K, machine-learned potential, ±0.6 kcal/mol)

{"reaction": "CN(C)CCCCCO + methane (C) ⇌ CCCCCN(C)C + methanol (CO)", "delta_h_kcal_per_mol": 6.7}
{"reaction": "CN(C)CCCCCO ⇌ C=CCCCN(C)C + water (O)", "delta_h_kcal_per_mol": 8.9}
{"reaction": "CN(C)CCCCCO ⇌ CN(C)CCCCC=O + hydrogen ([H][H])", "delta_h_kcal_per_mol": 16.1}
{"reaction": "CN(C)CCCCCO + chlorine (ClCl) ⇌ CN(C)CCCCC(O)Cl + hydrogen chloride (Cl)", "delta_h_kcal_per_mol": -37.0}
{"reaction": "ONc1cnn[nH]1 + chlorine (ClCl) ⇌ ONc1[nH]nnc1Cl + hydrogen chloride (Cl)", "delta_h_kcal_per_mol": -26.5}
{"reaction": "ONc1cnn[nH]1 + nitric acid (O[N+](=O)[O-]) ⇌ O=[N+]([O-])c1nn[nH]c1NO + water (O)", "delta_h_kcal_per_mol": -28.8}
{"reaction": "CS(=O)(=O)CCC#N + chlorine (ClCl) ⇌ CS(=O)(=O)CC(Cl)C#N + hydrogen chloride (Cl)", "delta_h_kcal_per_mol": -22.1}
{"reaction": "CS(=O)(=O)CCC#N + methane (C) ⇌ hydrogen cyanide (C#N) + CCCS(C)(=O)=O", "delta_h_kcal_per_mol": 7.7}
{"reaction": "CS(=O)(=O)CCC#N + methane (C) ⇌ acetonitrile (CC#N) + CCS(C)(=O)=O", "delta_h_kcal_per_mol": -0.5}
{"reaction": "CS(=O)(=O)CCC#N + water (O) ⇌ CS(=O)(=O)CCC(N)=O", "delta_h_kcal_per_mol": -20.5}
{"reaction": "C=CCNC(=O)NCC + water (O) ⇌ C=CCN + CCNC(=O)O", "delta_h_kcal_per_mol": 2.9}
{"reaction": "C=CCNC(=O)NCC + hydrogen bromide (Br) ⇌ CCNC(=O)NCCCBr", "delta_h_kcal_per_mol": -18.3}
{"reaction": "C=CCNC(=O)NCC + methane (C) ⇌ C=CCNC(=O)NC + ethane (CC)", "delta_h_kcal_per_mol": 4.5}
{"reaction": "C=CCNC(=O)NCC + water (O) ⇌ CCNC(=O)NCCCO", "delta_h_kcal_per_mol": -10.2}
{"reaction": "CC(CO)C(=O)O + chlorine (ClCl) ⇌ O=C(O)C(CO)CCl + hydrogen chloride (Cl)", "delta_h_kcal_per_mol": -27.0}
{"reaction": "CC(CO)C(=O)O + chlorine (ClCl) ⇌ CC(Cl)(CO)C(=O)O + hydrogen chloride (Cl)", "delta_h_kcal_per_mol": -28.3}
{"reaction": "CC(CO)C(=O)O ⇌ 1-propanol (CCCO) + carbon dioxide (O=C=O)", "delta_h_kcal_per_mol": -3.8}
{"reaction": "CC(CO)C(=O)O + methanol (CO) ⇌ COC(=O)C(C)CO + water (O)", "delta_h_kcal_per_mol": -5.0}
{"reaction": "CCCC#N + chlorine (ClCl) ⇌ CCC(Cl)C#N + hydrogen chloride (Cl)", "delta_h_kcal_per_mol": -24.2}
{"reaction": "CCCC#N + water (O) ⇌ CCCC(N)=O", "delta_h_kcal_per_mol": -16.5}
{"reaction": "CCCC#N + methane (C) ⇌ acetonitrile (CC#N) + propane (CCC)", "delta_h_kcal_per_mol": 2.5}
{"reaction": "CCCC#N + chlorine (ClCl) ⇌ CC(Cl)CC#N + hydrogen chloride (Cl)", "delta_h_kcal_per_mol": -29.8}